Vibrations, calculated (isolated molecules, harmonic):

C(=N/c1cccc2cnncc12)/C1CCCC1, C14H15N3

Vibrational wavenumbers, cm⁻¹: 11, 26, 40, 50, 114, 119, 154, 168, 249, 280, 364, 403, 408, 449, 471, 483, 502, 566, 580, 616, 631, 646, 717, 750, 774, 784, 817, 832, 835, 894, 900, 909, 917, 932, 936, 953, 967, 983, 989, 992, 994, 1061, 1068, 1094, 1103, 1113, 1180, 1212, 1216, 1225, 1241, 1257, 1267, 1296, 1301, 1307, 1315, 1336, 1338, 1338, 1344, 1375, 1399, 1422, 1461, 1468, 1490, 1501, 1502, 1503, 1526, 1599, 1631, 1656, 1711, 3030, 3032, 3056, 3059, 3071, 3085, 3096, 3104, 3109, 3124, 3163, 3184, 3185, 3196, 3206
Zero-point energy: 166.9 kcal/mol
Entropy at 298.15 K (vibrations below 60 cm^-1 counted as 60): 499.5 J/(mol K)
Rotational constants (GHz): 0.735, 0.344, 0.289

C(=N\c1cccc2cnncc12)/C1CCCC1, C14H15N3

Vibrational wavenumbers, cm⁻¹: 12, 26, 55, 66, 96, 134, 172, 182, 230, 279, 306, 380, 401, 446, 454, 480, 510, 555, 565, 595, 615, 665, 704, 772, 774, 777, 818, 832, 850, 896, 906, 908, 913, 935, 943, 952, 970, 972, 993, 998, 1006, 1053, 1070, 1102, 1103, 1139, 1183, 1212, 1217, 1223, 1231, 1263, 1287, 1289, 1301, 1306, 1315, 1329, 1336, 1343, 1350, 1365, 1400, 1405, 1458, 1473, 1492, 1497, 1502, 1504, 1525, 1598, 1632, 1659, 1708, 2998, 3026, 3040, 3053, 3068, 3070, 3098, 3107, 3110, 3124, 3163, 3183, 3191, 3195, 3205
Zero-point energy: 166.7 kcal/mol
Entropy at 298.15 K (vibrations below 60 cm^-1 counted as 60): 502.4 J/(mol K)
Rotational constants (GHz): 1.108, 0.216, 0.187

NC[C@H]1C=C1CCO, C6H11NO

Vibrational wavenumbers, cm⁻¹: 65, 112, 174, 209, 226, 275, 348, 379, 422, 520, 605, 699, 739, 786, 843, 875, 904, 922, 978, 1006, 1054, 1075, 1094, 1107, 1121, 1181, 1214, 1252, 1281, 1301, 1355, 1399, 1407, 1427, 1475, 1510, 1515, 1527, 1642, 1808, 2994, 3003, 3039, 3062, 3071, 3088, 3097, 3265, 3494, 3506, 3585
Zero-point energy: 104.4 kcal/mol
Entropy at 298.15 K (vibrations below 60 cm^-1 counted as 60): 377.7 J/(mol K)
Rotational constants (GHz): 2.738, 1.794, 1.264

CNc1nc(Nc2cncnn2)n[nH]1, C6H8N8

Vibrational wavenumbers, cm⁻¹: 28, 54, 88, 105, 164, 184, 211, 249, 281, 302, 329, 400, 421, 465, 512, 551, 565, 636, 699, 712, 730, 768, 778, 825, 889, 919, 983, 1022, 1042, 1054, 1110, 1117, 1148, 1156, 1163, 1200, 1208, 1304, 1342, 1365, 1397, 1419, 1465, 1470, 1505, 1514, 1533, 1553, 1596, 1616, 1626, 1680, 3016, 3086, 3154, 3216, 3228, 3625, 3638, 3700
Zero-point energy: 104.5 kcal/mol
Entropy at 298.15 K (vibrations below 60 cm^-1 counted as 60): 457.5 J/(mol K)
Rotational constants (GHz): 3.097, 0.296, 0.271

CCOc1cc(CN)oc1S(=O)(=O)Nc1nc(S(N)(=O)=O)n[nH]1, C9H14N6O6S2

Vibrational wavenumbers, cm⁻¹: 13, 27, 38, 44, 51, 79, 90, 99, 106, 115, 126, 132, 155, 172, 212, 222, 251, 256, 272, 288, 295, 314, 330, 344, 359, 388, 396, 416, 421, 449, 475, 490, 530, 536, 558, 600, 608, 630, 641, 678, 688, 717, 732, 757, 784, 802, 810, 832, 885, 891, 895, 908, 925, 988, 1006, 1066, 1080, 1086, 1109, 1114, 1150, 1152, 1159, 1185, 1187, 1197, 1201, 1246, 1306, 1311, 1319, 1341, 1360, 1371, 1394, 1400, 1432, 1434, 1436, 1452, 1479, 1484, 1492, 1510, 1524, 1541, 1577, 1585, 1612, 1655, 1671, 3038, 3053, 3063, 3096, 3114, 3135, 3146, 3270, 3506, 3551, 3554, 3592, 3622, 3676
Zero-point energy: 171.3 kcal/mol
Entropy at 298.15 K (vibrations below 60 cm^-1 counted as 60): 668.5 J/(mol K)
Rotational constants (GHz): 0.327, 0.156, 0.146

NCCC(=O)C(=O)Cc1ccc(N)cc1, C11H14N2O2

Vibrational wavenumbers, cm⁻¹: 37, 39, 53, 67, 75, 118, 142, 164, 224, 272, 289, 296, 334, 370, 383, 405, 416, 442, 500, 519, 549, 553, 590, 651, 671, 720, 740, 805, 831, 834, 842, 856, 881, 895, 948, 957, 975, 1014, 1034, 1042, 1089, 1114, 1142, 1149, 1196, 1201, 1223, 1237, 1295, 1313, 1317, 1337, 1346, 1360, 1393, 1397, 1463, 1466, 1474, 1503, 1558, 1631, 1657, 1666, 1675, 1754, 1762, 3054, 3058, 3075, 3100, 3123, 3139, 3169, 3174, 3186, 3193, 3497, 3576, 3584, 3681
Zero-point energy: 149.9 kcal/mol
Entropy at 298.15 K (vibrations below 60 cm^-1 counted as 60): 514.1 J/(mol K)
Rotational constants (GHz): 0.955, 0.440, 0.392